Proton affinities, computed (gas phase, 298.15 K, machine-learned potential, ±0.02 eV)

NC(=O)CNC(=O)C[N+](=O)[O-]

ion formed: atom, proton affinity (eV)
NC(=[OH+])CNC(=O)C[N+](=O)[O-]: O, 9.205

NCC[N+](=O)[O-]

[NH3+]CC[N+](=O)[O-]: N, 9.161

CC(=O)Oc1cc(C(C)C)[nH]n1

CC(=O)Oc1cc(C(C)C)[nH][nH+]1: N, 9.765
CC(=[OH+])Oc1cc(C(C)C)[nH]n1: O, 9.283

CSc1nccc(C(F)(F)F)n1

CSc1nc(C(F)(F)F)cc[nH+]1: N, 9.131
CSc1nccc(C(F)(F)F)[nH+]1: N, 9.055
C[SH+]c1nccc(C(F)(F)F)n1: S, 8.202

COC(C)=NCCO

COC(C)=[NH+]CCO: N, 10.076
C[OH+]C(C)=NCCO: O, 8.647

C=CC(CCO)CC(C=C)C1CC1

C=CC(CC[OH2+])CC(C=C)C1CC1: O, 8.679

CC(CN(C)C)OC(=O)CS(C)(=O)=O

CC(C[NH+](C)C)OC(=O)CS(C)(=O)=O: N, 10.426
CC(CN(C)C)OC(=[OH+])CS(C)(=O)=O: O, 9.025